Calculated positions (Å) and forces (eV/Å, ±0.009), one bond to hydrogen stretched or pressed. Atoms in the order of the SMILES, hydrogens last

| molecule | bond | relaxed length (Å) | length (Å) | force on H, away from its neighbour (eV/Å) | energy above the relaxed shape (eV) |
| --- | --- | --- | --- | --- | --- |
| CC(C)(C)CSC(=O)CS(C)(=O)=O | C4–H21 | 1.091 | 1.418 | -4.442 | 0.983 |

## CC(C)(C)CSC(=O)CS(C)(=O)=O

29
positions, forces
C 1.667 -0.943 -2.863 0.000 -0.009 -0.023
C 1.462 -0.737 -1.362 0.327 0.212 -0.157
C 2.751 -1.078 -0.621 0.003 -0.071 0.026
C 1.078 0.715 -1.094 2.610 2.047 -1.099
C 0.335 -1.689 -0.939 -0.086 0.088 0.023
S -0.073 -1.646 0.821 0.002 -0.010 0.028
C -1.464 -0.579 0.805 0.011 -0.005 0.003
O -1.982 -0.117 -0.186 0.000 0.010 -0.018
C -1.970 -0.257 2.194 -0.012 -0.026 0.016
S -1.569 1.428 2.653 -0.018 0.041 0.006
C -2.578 2.415 1.597 -0.006 -0.017 -0.006
O -0.197 1.652 2.311 0.020 -0.007 -0.007
O -2.017 1.600 4.001 0.001 -0.014 -0.003
H 2.461 -0.291 -3.227 -0.019 -0.010 0.027
H 0.757 -0.710 -3.418 0.008 0.000 0.008
H 1.947 -1.974 -3.083 -0.008 -0.011 0.004
H 3.044 -2.115 -0.801 -0.018 0.012 0.008
H 2.638 -0.934 0.454 0.006 0.005 -0.006
H 3.562 -0.435 -0.962 -0.003 0.021 -0.013
H 0.923 0.901 -0.030 0.236 0.190 -0.064
H 2.116 1.573 -1.537 -3.271 -2.663 1.393
H 0.163 0.979 -1.625 0.187 0.191 -0.131
H 0.613 -2.721 -1.151 0.028 0.014 -0.009
H -0.590 -1.458 -1.468 -0.004 -0.008 0.000
H -1.497 -0.862 2.967 -0.009 0.008 -0.011
H -3.052 -0.368 2.239 0.009 -0.001 0.000
H -2.322 3.444 1.838 0.003 -0.001 0.000
H -3.622 2.217 1.822 0.006 0.008 -0.001
H -2.344 2.183 0.562 -0.003 0.003 0.009